Conformers (calculated, isolated molecules, atoms numbered as in the SMILES, hydrogens last, ±0.004 eV)

NCn1ncnn1

conformer	shape	energy above the lowest (eV)
1	H8-N1-C2-N3 -61°; N1-C2-N3-N4 74°	0.000
2	H8-N1-C2-N3 154°; N1-C2-N3-N4 73°	0.138
3	H8-N1-C2-N3 134°; N1-C2-N3-N4 -83°	0.142

COC(=O)[C@@H](O)/C=C/C(=O)CN

conformer	shape	energy above the lowest (eV)
1	C1-O2-C3-O4 -1°; O2-C3-C5-O6 175°; C3-C5-O6-H17 4°; C3-C5-C7-C8 -118°; C7-C8-C9-O10 1°; hydrogen bond O6-H···O4 2.04 Å	0.000
2	C1-O2-C3-O4 -1°; O2-C3-C5-O6 177°; C3-C5-O6-H17 3°; C3-C5-C7-C8 -117°; C7-C8-C9-O10 -179°; hydrogen bond O6-H···O4 2.05 Å	0.029
3	C1-O2-C3-O4 0°; O2-C3-C5-O6 174°; C3-C5-O6-H17 3°; C3-C5-C7-C8 111°; C7-C8-C9-O10 179°; hydrogen bond O6-H···O4 2.04 Å	0.070
4	C1-O2-C3-O4 0°; O2-C3-C5-O6 174°; C3-C5-O6-H17 5°; C3-C5-C7-C8 113°; C7-C8-C9-O10 3°; hydrogen bond O6-H···O4 2.04 Å	0.078
5	C1-O2-C3-O4 -1°; O2-C3-C5-O6 172°; C3-C5-O6-H17 8°; C3-C5-C7-C8 -120°; C7-C8-C9-O10 -3°; hydrogen bond O6-H···O4 2.05 Å	0.101

CC(C)Oc1cccnc1

conformer	shape	energy above the lowest (eV)
1	C1-C2-O4-C5 162°; C2-O4-C5-C6 178°	0.000
2	C1-C2-O4-C5 76°; C2-O4-C5-C6 6°	0.002
3	C1-C2-O4-C5 -67°; C2-O4-C5-C6 -95°	0.143
4	C1-C2-O4-C5 66°; C2-O4-C5-C6 -180°	0.178
5	C1-C2-O4-C5 66°; C2-O4-C5-C6 0°	0.184

C=C[C@@H](CC(C)=O)OC/C=C/[N+](=O)[O-]

conformer	shape	energy above the lowest (eV)
1	C1-C2-C3-C4 121°; C2-C3-C4-C5 -171°; C3-C4-C5-C6 -157°; C2-C3-O8-C9 78°; C3-O8-C9-C10 -180°	0.000
2	C1-C2-C3-C4 110°; C2-C3-C4-C5 -74°; C3-C4-C5-C6 160°; C2-C3-O8-C9 68°; C3-O8-C9-C10 180°	0.027
3	C1-C2-C3-C4 122°; C2-C3-C4-C5 -173°; C3-C4-C5-C6 -145°; C2-C3-O8-C9 78°; C3-O8-C9-C10 -174°	0.067
4	C1-C2-C3-C4 123°; C2-C3-C4-C5 -171°; C3-C4-C5-C6 -153°; C2-C3-O8-C9 79°; C3-O8-C9-C10 179°	0.068
5	C1-C2-C3-C4 -113°; C2-C3-C4-C5 -169°; C3-C4-C5-C6 -162°; C2-C3-O8-C9 94°; C3-O8-C9-C10 -175°	0.073

CN(C)C[C@@H](C(=O)O)[N+](=O)[O-]

conformer	shape	energy above the lowest (eV)
1	C1-N2-C4-C5 -158°; N2-C4-C5-C6 64°; C4-C5-C6-O7 138°; C5-C6-O8-H21 8°; C4-C5-N9-O10 -43°; hydrogen bond O8-H···N2 1.74 Å	0.000
2	C1-N2-C4-C5 -86°; N2-C4-C5-C6 -53°; C4-C5-C6-O7 -146°; C5-C6-O8-H21 -1°; C4-C5-N9-O10 -116°; hydrogen bond O8-H···N2 1.73 Å	0.030
3	C1-N2-C4-C5 -72°; N2-C4-C5-C6 -173°; C4-C5-C6-O7 -13°; C5-C6-O8-H21 -179°; C4-C5-N9-O10 115°	0.065
4	C1-N2-C4-C5 -82°; N2-C4-C5-C6 176°; C4-C5-C6-O7 115°; C5-C6-O8-H21 -180°; C4-C5-N9-O10 142°	0.094
5	C1-N2-C4-C5 -165°; N2-C4-C5-C6 54°; C4-C5-C6-O7 68°; C5-C6-O8-H21 177°; C4-C5-N9-O10 3°	0.105

CON1CC[C@@H](C(=O)O)C1

conformer	shape	energy above the lowest (eV)
1	C1-O2-N3-C4 -128°; C5-C6-C7-O8 21°; C6-C7-O9-H19 -177°	0.000
2	C1-O2-N3-C4 -122°; C5-C6-C7-O8 77°; C6-C7-O9-H19 177°	0.007
3	C1-O2-N3-C4 148°; C5-C6-C7-O8 -18°; C6-C7-O9-H19 177°	0.018
4	C1-O2-N3-C4 -130°; C5-C6-C7-O8 -129°; C6-C7-O9-H19 179°	0.032
5	C1-O2-N3-C4 121°; C5-C6-C7-O8 6°; C6-C7-O9-H19 -178°	0.042